## Effects of one substituent, computed (isolated molecules, 298.15 K, from a machine-learned potential, ±0.02 eV)

### Bond dissociation enthalpy

substituent: molecule, product, bond dissociation enthalpy (eV)
- aminomethyl: C#CCOC(=O)NCCN, C#C[CH]OC(=O)NCCN + [H], 3.724
- isopropyl: C#CCOC(=O)NCC(C)C, C#C[CH]OC(=O)NCC(C)C + [H], 3.764
- methyl: C#CCOC(=O)NCC, C#C[CH]OC(=O)NCC + [H], 3.764
- ethyl: C#CCOC(=O)NCCC, C#C[CH]OC(=O)NCCC + [H], 3.764
- benzyl: C#CCOC(=O)NCCc1ccccc1, C#C[CH]OC(=O)NCCc1ccccc1 + [H], 3.764
- amino: C#CCOC(=O)NCN, C#C[CH]OC(=O)NCN + [H], 3.764
- tert-butyl: C#CCOC(=O)NCC(C)(C)C, C#C[CH]OC(=O)NCC(C)(C)C + [H], 3.765
- cyclopropyl: C#CCOC(=O)NCC1CC1, C#C[CH]OC(=O)NCC1CC1 + [H], 3.765
- H: C#CCOC(=O)NC, C#C[CH]OC(=O)NC + [H], 3.767
- acetyl: C#CCOC(=O)NCC(C)=O, C#C[CH]OC(=O)NCC(C)=O + [H], 3.767
- methoxycarbonyl: C#CCOC(=O)NCC(=O)OC, C#C[CH]OC(=O)NCC(=O)OC + [H], 3.768
- dimethylamino: C#CCOC(=O)NCN(C)C, C#C[CH]OC(=O)NCN(C)C + [H], 3.769
- vinyl: C#CCOC(=O)NCC=C, C#C[CH]OC(=O)NCC=C + [H], 3.769
- phenyl: C#CCOC(=O)NCc1ccccc1, C#C[CH]OC(=O)NCc1ccccc1 + [H], 3.770
- ethynyl: C#CCNC(=O)OCC#C, C#C[CH]OC(=O)NCC#C + [H], 3.772
- carboxy: C#CCOC(=O)NCC(=O)O, C#C[CH]OC(=O)NCC(=O)O + [H], 3.773
- formyl: C#CCOC(=O)NCC=O, C#C[CH]OC(=O)NCC=O + [H], 3.773
- methylthio: C#CCOC(=O)NCSC, C#C[CH]OC(=O)NCSC + [H], 3.775
- methoxy: C#CCOC(=O)NCOC, C#C[CH]OC(=O)NCOC + [H], 3.777
- hydroxymethyl: C#CCOC(=O)NCCO, C#C[CH]OC(=O)NCCO + [H], 3.780
- mercapto: C#CCOC(=O)NCS, C#C[CH]OC(=O)NCS + [H], 3.783
- acetamido: C#CCOC(=O)NCNC(C)=O, C#C[CH]OC(=O)NCNC(C)=O + [H], 3.783
- acetoxy: C#CCOC(=O)NCOC(C)=O, C#C[CH]OC(=O)NCOC(C)=O + [H], 3.784
- hydroxy: C#CCOC(=O)NCO, C#C[CH]OC(=O)NCO + [H], 3.787
- carbamoyl: C#CCOC(=O)NCC(N)=O, C#C[CH]OC(=O)NCC(N)=O + [H], 3.791
- trifluoromethyl: C#CCOC(=O)NCC(F)(F)F, C#C[CH]OC(=O)NCC(F)(F)F + [H], 3.792
- chloro: C#CCOC(=O)NCCl, C#C[CH]OC(=O)NCCl + [H], 3.794
- bromo: C#CCOC(=O)NCBr, C#C[CH]OC(=O)NCBr + [H], 3.796
- fluoro: C#CCOC(=O)NCF, C#C[CH]OC(=O)NCF + [H], 3.797
- cyano: C#CCOC(=O)NCC#N, C#C[CH]OC(=O)NCC#N + [H], 3.800
- nitro: C#CCOC(=O)NC[N+](=O)[O-], C#C[CH]OC(=O)NC[N+](=O)[O-] + [H], 3.811
- methylsulfonyl: C#CCOC(=O)NCS(C)(=O)=O, C#C[CH]OC(=O)NCS(C)(=O)=O + [H], 3.821

substituent: molecule, product, bond dissociation enthalpy (eV)
- chloro: O=C(NCF)OCCl, [NH]C(=O)OCCl + [CH2]F, 4.329
- ethyl: CCCOC(=O)NCF, CCCOC([NH])=O + [CH2]F, 4.370
- methoxycarbonyl: COC(=O)COC(=O)NCF, COC(=O)COC([NH])=O + [CH2]F, 4.385
- formyl: O=CCOC(=O)NCF, [NH]C(=O)OCC=O + [CH2]F, 4.386
- dimethylamino: CN(C)COC(=O)NCF, CN(C)COC([NH])=O + [CH2]F, 4.387
- amino: NCOC(=O)NCF, [NH]C(=O)OCN + [CH2]F, 4.396
- methylthio: CSCOC(=O)NCF, CSCOC([NH])=O + [CH2]F, 4.396
- aminomethyl: NCCOC(=O)NCF, [NH]C(=O)OCCN + [CH2]F, 4.397
- hydroxymethyl: O=C(NCF)OCCO, [NH]C(=O)OCCO + [CH2]F, 4.403
- isopropyl: CC(C)COC(=O)NCF, CC(C)COC([NH])=O + [CH2]F, 4.403
- methoxy: COCOC(=O)NCF, COCOC([NH])=O + [CH2]F, 4.409
- tert-butyl: CC(C)(C)COC(=O)NCF, CC(C)(C)COC([NH])=O + [CH2]F, 4.411
- benzyl: O=C(NCF)OCCc1ccccc1, [NH]C(=O)OCCc1ccccc1 + [CH2]F, 4.415
- cyclopropyl: O=C(NCF)OCC1CC1, [NH]C(=O)OCC1CC1 + [CH2]F, 4.418
- carboxy: O=C(O)COC(=O)NCF, [NH]C(=O)OCC(=O)O + [CH2]F, 4.419
- methyl: CCOC(=O)NCF, CCOC([NH])=O + [CH2]F, 4.421
- H: COC(=O)NCF, COC([NH])=O + [CH2]F, 4.424
- phenyl: O=C(NCF)OCc1ccccc1, [NH]C(=O)OCc1ccccc1 + [CH2]F, 4.427
- carbamoyl: NC(=O)COC(=O)NCF, [NH]C(=O)OCC(N)=O + [CH2]F, 4.429
- acetyl: CC(=O)COC(=O)NCF, CC(=O)COC([NH])=O + [CH2]F, 4.429
- vinyl: C=CCOC(=O)NCF, C=CCOC([NH])=O + [CH2]F, 4.435
- ethynyl: C#CCOC(=O)NCF, C#CCOC([NH])=O + [CH2]F, 4.439
- mercapto: O=C(NCF)OCS, [NH]C(=O)OCS + [CH2]F, 4.447
- cyano: N#CCOC(=O)NCF, N#CCOC([NH])=O + [CH2]F, 4.460
- hydroxy: O=C(NCF)OCO, [NH]C(=O)OCO + [CH2]F, 4.463
- trifluoromethyl: O=C(NCF)OCC(F)(F)F, [NH]C(=O)OCC(F)(F)F + [CH2]F, 4.463
- fluoro: O=C(NCF)OCF, [NH]C(=O)OCF + [CH2]F, 4.463
- acetamido: CC(=O)NCOC(=O)NCF, CC(=O)NCOC([NH])=O + [CH2]F, 4.464
- acetoxy: CC(=O)OCOC(=O)NCF, CC(=O)OCOC([NH])=O + [CH2]F, 4.470
- bromo: O=C(NCF)OCBr, [NH]C(=O)OCBr + [CH2]F, 4.474
- nitro: O=C(NCF)OC[N+](=O)[O-], [NH]C(=O)OC[N+](=O)[O-] + [CH2]F, 4.475
- methylsulfonyl: CS(=O)(=O)COC(=O)NCF, CS(=O)(=O)COC([NH])=O + [CH2]F, 4.478

### Proton affinity

substituent: molecule, product, proton affinity (eV)
- nitro: CC(C)(C)c1cc([N+](=O)[O-])on1, CC(C)(C)c1cc([N+](=O)[O-])o[nH+]1, 8.589
- cyano: CC(C)(C)c1cc(C#N)on1, CC(C)(C)c1cc(C#N)o[nH+]1, 8.674
- trifluoromethyl: CC(C)(C)c1cc(C(F)(F)F)on1, CC(C)(C)c1cc(C(F)(F)F)o[nH+]1, 8.823
- methylsulfonyl: CC(C)(C)c1cc(S(C)(=O)=O)on1, CC(C)(C)c1cc(S(C)(=O)=O)o[nH+]1, 8.881
- formyl: CC(C)(C)c1cc(C=O)on1, CC(C)(C)c1cc(C=O)o[nH+]1, 8.931
- carboxy: CC(C)(C)c1cc(C(=O)O)on1, CC(C)(C)c1cc(C(=O)O)o[nH+]1, 9.016
- fluoro: CC(C)(C)c1cc(F)on1, CC(C)(C)c1cc(F)o[nH+]1, 9.030
- carbamoyl: CC(C)(C)c1cc(C(N)=O)on1, CC(C)(C)c1cc(C(N)=O)o[nH+]1, 9.047
- acetyl: CC(=O)c1cc(C(C)(C)C)no1, CC(=O)c1cc(C(C)(C)C)[nH+]o1, 9.068
- chloro: CC(C)(C)c1cc(Cl)on1, CC(C)(C)c1cc(Cl)o[nH+]1, 9.077
- bromo: CC(C)(C)c1cc(Br)on1, CC(C)(C)c1cc(Br)o[nH+]1, 9.109
- methoxycarbonyl: COC(=O)c1cc(C(C)(C)C)no1, COC(=O)c1cc(C(C)(C)C)[nH+]o1, 9.139
- ethynyl: C#Cc1cc(C(C)(C)C)no1, C#Cc1cc(C(C)(C)C)[nH+]o1, 9.214
- H: CC(C)(C)c1ccon1, CC(C)(C)c1cco[nH+]1, 9.240
- mercapto: CC(C)(C)c1cc(S)on1, CC(C)(C)c1cc(S)o[nH+]1, 9.307
- hydroxy: CC(C)(C)c1cc(O)on1, CC(C)(C)c1cc(O)o[nH+]1, 9.349
- acetoxy: CC(=O)Oc1cc(C(C)(C)C)no1, CC(=O)Oc1cc(C(C)(C)C)[nH+]o1, 9.396
- hydroxymethyl: CC(C)(C)c1cc(CO)on1, CC(C)(C)c1cc(CO)o[nH+]1, 9.402
- methyl: Cc1cc(C(C)(C)C)no1, Cc1cc(C(C)(C)C)[nH+]o1, 9.416
- vinyl: C=Cc1cc(C(C)(C)C)no1, C=Cc1cc(C(C)(C)C)[nH+]o1, 9.417
- methylthio: CSc1cc(C(C)(C)C)no1, CSc1cc(C(C)(C)C)[nH+]o1, 9.454
- ethyl: CCc1cc(C(C)(C)C)no1, CCc1cc(C(C)(C)C)[nH+]o1, 9.473
- aminomethyl: CC(C)(C)c1cc(CN)on1, CC(C)(C)c1cc(CN)o[nH+]1, 9.486
- methoxy: COc1cc(C(C)(C)C)no1, COc1cc(C(C)(C)C)[nH+]o1, 9.501
- isopropyl: CC(C)c1cc(C(C)(C)C)no1, CC(C)c1cc(C(C)(C)C)[nH+]o1, 9.506
- phenyl: CC(C)(C)c1cc(-c2ccccc2)on1, CC(C)(C)c1cc(-c2ccccc2)o[nH+]1, 9.519
- benzyl: CC(C)(C)c1cc(Cc2ccccc2)on1, CC(C)(C)c1cc(Cc2ccccc2)o[nH+]1, 9.526
- tert-butyl: CC(C)(C)c1cc(C(C)(C)C)on1, CC(C)(C)c1cc(C(C)(C)C)o[nH+]1, 9.533
- acetamido: CC(=O)Nc1cc(C(C)(C)C)no1, CC(=O)Nc1cc(C(C)(C)C)[nH+]o1, 9.537
- cyclopropyl: CC(C)(C)c1cc(C2CC2)on1, CC(C)(C)c1cc(C2CC2)o[nH+]1, 9.561
- amino: CC(C)(C)c1cc(N)on1, CC(C)(C)c1cc(N)o[nH+]1, 9.686
- dimethylamino: CN(C)c1cc(C(C)(C)C)no1, CN(C)c1cc(C(C)(C)C)[nH+]o1, 9.873